Calculated electron affinities of radicals (gas phase, 298.15 K, ±2 kJ/mol)

radical	anion	electron affinity (kJ/mol)
CCc1cccc([N]CC(C)C)c1	CCc1cccc([N-]CC(C)C)c1	163
C=C[N]C(O)C=C	C=C[N-]C(O)C=C	168
C=CCC(C=C)OC(=O)[CH]c1cccs1	C=CCC(C=C)OC(=O)[CH-]c1cccs1	189
C=CS(=O)(=O)[CH]Cc1ccncc1	C=CS(=O)(=O)[CH-]Cc1ccncc1	239
C=CNC([O])C=C	C=CNC([O-])C=C	242